Calculated geometry and vibrations (isolated molecules, Å, at the energy minimum):

c1ccc(OC[C@H]2CCCCSCO2)cc1, C13H18O2S

Vibrational wavenumbers, cm⁻¹: 22, 30, 52, 84, 120, 136, 192, 210, 233, 280, 281, 297, 322, 386, 394, 421, 434, 505, 518, 537, 552, 594, 625, 646, 704, 730, 764, 770, 796, 809, 833, 842, 900, 904, 941, 968, 977, 979, 996, 1013, 1016, 1044, 1068, 1092, 1101, 1104, 1116, 1139, 1154, 1170, 1188, 1194, 1245, 1256, 1267, 1277, 1293, 1306, 1320, 1328, 1349, 1356, 1359, 1379, 1395, 1400, 1425, 1431, 1454, 1481, 1488, 1490, 1491, 1495, 1504, 1532, 1636, 1652, 3017, 3023, 3033, 3034, 3042, 3045, 3052, 3068, 3070, 3090, 3102, 3116, 3118, 3183, 3190, 3203, 3211, 3217
Zero-point energy: 182.4 kcal/mol
Entropy at 298.15 K (vibrations below 60 cm^-1 counted as 60): 508.2 J/(mol K)
Rotational constants (GHz): 0.824, 0.296, 0.273

34
c1ccc(OC[C@H]2CCCCSCO2)cc1 C13H18O2S
C 0.56 2.62 3.58
C 1.88 2.43 3.19
C 2.19 2.08 1.89
C 1.18 1.92 0.94
O 1.60 1.59 -0.31
C 0.62 1.35 -1.31
C -0.03 -0.01 -1.16
C -1.15 -0.20 -2.17
C -1.57 -1.65 -2.37
C -1.98 -2.43 -1.10
C -0.87 -3.23 -0.41
S 0.13 -2.37 0.83
C 1.42 -1.66 -0.22
O 0.95 -1.02 -1.38
C -0.15 2.11 1.32
C -0.45 2.46 2.64
H 0.32 2.89 4.59
H 2.68 2.55 3.91
H 3.22 1.93 1.57
H 1.16 1.38 -2.25
H -0.14 2.14 -1.31
H -0.43 -0.13 -0.16
H -2.00 0.40 -1.85
H -0.83 0.20 -3.14
H -0.77 -2.19 -2.87
H -2.42 -1.65 -3.05
H -2.45 -1.77 -0.38
H -2.74 -3.16 -1.40
H -1.33 -4.05 0.16
H -0.20 -3.68 -1.14
H 1.98 -0.98 0.43
H 2.08 -2.45 -0.58
H -0.96 1.98 0.61
H -1.48 2.60 2.92

c1ccc(OC[C@H]2CCCOC2)cc1, C12H16O2

Vibrational wavenumbers, cm⁻¹: 33, 44, 70, 112, 172, 213, 240, 249, 281, 358, 419, 430, 444, 474, 492, 516, 572, 622, 634, 703, 765, 817, 831, 847, 872, 890, 898, 924, 939, 978, 997, 1000, 1014, 1019, 1044, 1056, 1083, 1105, 1141, 1146, 1167, 1171, 1188, 1194, 1209, 1248, 1265, 1282, 1313, 1316, 1331, 1338, 1355, 1360, 1382, 1388, 1408, 1422, 1431, 1485, 1492, 1495, 1502, 1512, 1518, 1536, 1637, 1654, 2956, 2973, 2994, 3010, 3037, 3041, 3052, 3072, 3092, 3110, 3129, 3183, 3190, 3204, 3212, 3221
Zero-point energy: 163.7 kcal/mol
Entropy at 298.15 K (vibrations below 60 cm^-1 counted as 60): 459.3 J/(mol K)
Rotational constants (GHz): 2.340, 0.269, 0.250

30
c1ccc(OC[C@H]2CCCOC2)cc1 C12H16O2
C 2.93 2.76 -2.91
C 1.99 3.52 -2.21
C 1.04 2.90 -1.41
C 1.01 1.51 -1.31
O 0.04 1.00 -0.51
C -0.01 -0.41 -0.36
C -1.15 -0.75 0.58
C -1.30 -2.26 0.71
C -2.35 -2.59 1.76
C -2.04 -1.86 3.06
O -1.95 -0.47 2.86
C -0.92 -0.13 1.96
C 1.94 0.74 -2.01
C 2.89 1.38 -2.81
H 3.67 3.24 -3.53
H 2.01 4.60 -2.27
H 0.31 3.48 -0.86
H 0.94 -0.77 0.05
H -0.17 -0.89 -1.33
H -2.07 -0.33 0.17
H -0.33 -2.69 1.02
H -1.55 -2.70 -0.25
H -2.39 -3.67 1.95
H -3.33 -2.28 1.41
H -2.82 -2.02 3.80
H -1.09 -2.23 3.47
H 0.05 -0.49 2.35
H -0.89 0.95 1.90
H 1.93 -0.33 -1.95
H 3.61 0.78 -3.35

c1ccc(OC[C@H]2CCN[C@H]3CCCC[C@H]23)cc1, C16H23NO

Vibrational wavenumbers, cm⁻¹: 29, 34, 52, 90, 129, 137, 181, 190, 212, 242, 286, 311, 352, 374, 408, 418, 420, 442, 458, 510, 516, 519, 546, 571, 622, 635, 703, 765, 791, 811, 830, 838, 852, 861, 867, 897, 899, 915, 945, 976, 980, 994, 996, 1013, 1016, 1043, 1056, 1066, 1077, 1088, 1101, 1106, 1114, 1121, 1158, 1167, 1170, 1185, 1189, 1195, 1210, 1234, 1248, 1274, 1282, 1284, 1294, 1314, 1325, 1331, 1343, 1344, 1359, 1362, 1371, 1377, 1383, 1392, 1399, 1405, 1423, 1432, 1483, 1488, 1490, 1491, 1494, 1496, 1507, 1510, 1517, 1536, 1636, 1653, 2880, 2934, 2991, 2995, 3006, 3013, 3019, 3022, 3024, 3032, 3062, 3066, 3075, 3081, 3082, 3085, 3104, 3182, 3189, 3203, 3211, 3220, 3519
Zero-point energy: 230.4 kcal/mol
Entropy at 298.15 K (vibrations below 60 cm^-1 counted as 60): 522.5 J/(mol K)
Rotational constants (GHz): 0.981, 0.180, 0.158

41
c1ccc(OC[C@H]2CCN[C@H]3CCCC[C@H]23)cc1 C16H23NO
C -1.36 -4.23 4.10
C -0.68 -4.28 2.90
C -0.50 -3.14 2.12
C -1.03 -1.92 2.56
O -0.92 -0.75 1.89
C -0.21 -0.76 0.66
C -0.18 0.66 0.13
C 0.49 1.59 1.14
C 0.60 3.00 0.61
N 1.34 2.98 -0.65
C 0.64 2.21 -1.67
C 1.37 2.34 -3.00
C 0.68 1.52 -4.08
C 0.57 0.06 -3.66
C -0.14 -0.07 -2.32
C 0.54 0.75 -1.23
C -1.72 -1.87 3.77
C -1.88 -3.01 4.53
H -1.49 -5.12 4.70
H -0.27 -5.22 2.55
H 0.03 -3.20 1.18
H 0.81 -1.12 0.81
H -0.72 -1.43 -0.04
H -1.21 0.99 -0.01
H -0.07 1.58 2.08
H 1.50 1.21 1.35
H -0.41 3.42 0.48
H 1.13 3.64 1.32
H 1.48 3.92 -0.98
H -0.40 2.58 -1.80
H 1.42 3.39 -3.28
H 2.40 1.99 -2.86
H 1.23 1.61 -5.02
H -0.32 1.92 -4.26
H 0.04 -0.52 -4.43
H 1.57 -0.36 -3.58
H -1.18 0.26 -2.43
H -0.19 -1.13 -2.04
H 1.56 0.38 -1.10
H -2.12 -0.91 4.09
H -2.42 -2.95 5.47

c1ccc(OC[C@H]2CCN[C@H]3CCCC[C@@H]23)cc1, C16H23NO

Vibrational wavenumbers, cm⁻¹: 25, 40, 59, 91, 134, 164, 172, 204, 241, 253, 282, 299, 324, 365, 382, 420, 455, 461, 487, 497, 516, 574, 589, 622, 622, 640, 703, 761, 766, 786, 821, 832, 836, 862, 887, 893, 898, 908, 936, 959, 978, 992, 996, 1001, 1014, 1032, 1042, 1047, 1060, 1064, 1085, 1105, 1108, 1135, 1139, 1150, 1170, 1174, 1193, 1198, 1210, 1235, 1260, 1276, 1281, 1284, 1293, 1317, 1328, 1332, 1342, 1353, 1359, 1366, 1378, 1386, 1387, 1391, 1394, 1401, 1419, 1429, 1479, 1483, 1491, 1492, 1494, 1497, 1502, 1514, 1521, 1537, 1636, 1653, 3001, 3003, 3005, 3014, 3016, 3021, 3022, 3023, 3029, 3035, 3046, 3064, 3073, 3074, 3078, 3087, 3089, 3183, 3189, 3203, 3211, 3220, 3515
Zero-point energy: 230.7 kcal/mol
Entropy at 298.15 K (vibrations below 60 cm^-1 counted as 60): 518.4 J/(mol K)
Rotational constants (GHz): 0.891, 0.203, 0.181

41
c1ccc(OC[C@H]2CCN[C@H]3CCCC[C@@H]23)cc1 C16H23NO
C 2.37 -4.18 3.09
C 3.04 -3.57 2.04
C 2.56 -2.38 1.48
C 1.40 -1.81 1.98
O 0.84 -0.66 1.50
C 1.49 -0.02 0.42
C 0.69 1.20 0.04
C 1.36 1.93 -1.13
C 0.55 3.16 -1.53
N -0.85 2.88 -1.80
C -1.50 2.19 -0.68
C -2.97 1.93 -1.00
C -3.15 0.83 -2.04
C -2.46 -0.45 -1.60
C -0.98 -0.21 -1.32
C -0.78 0.89 -0.27
C 0.72 -2.42 3.04
C 1.20 -3.59 3.58
H 2.74 -5.10 3.52
H 3.94 -4.01 1.65
H 3.10 -1.93 0.66
H 1.58 -0.71 -0.43
H 2.51 0.28 0.72
H 0.69 1.88 0.90
H 2.37 2.22 -0.85
H 1.45 1.25 -1.98
H 0.98 3.63 -2.41
H 0.59 3.89 -0.72
H -0.93 2.32 -2.64
H -1.44 2.88 0.17
H -3.47 1.62 -0.08
H -3.42 2.86 -1.33
H -4.21 0.65 -2.20
H -2.75 1.15 -3.01
H -2.94 -0.82 -0.68
H -2.57 -1.23 -2.35
H -0.48 0.06 -2.25
H -0.52 -1.14 -0.97
H -1.25 0.54 0.66
H -0.18 -1.95 3.41
H 0.67 -4.06 4.40

c1ccc(OC[C@H]2CCN[C@@H]3CCCC[C@H]23)cc1, C16H23NO

Vibrational wavenumbers, cm⁻¹: 26, 35, 55, 94, 127, 155, 185, 209, 226, 237, 270, 296, 349, 361, 376, 420, 453, 460, 474, 516, 532, 541, 612, 622, 640, 673, 703, 765, 773, 799, 823, 832, 844, 853, 871, 894, 898, 917, 939, 965, 977, 996, 1006, 1012, 1014, 1030, 1044, 1049, 1065, 1073, 1090, 1105, 1108, 1112, 1138, 1151, 1170, 1175, 1180, 1193, 1221, 1226, 1251, 1278, 1281, 1287, 1297, 1311, 1327, 1332, 1347, 1355, 1359, 1375, 1376, 1383, 1387, 1394, 1404, 1406, 1428, 1434, 1475, 1486, 1490, 1491, 1493, 1498, 1505, 1509, 1525, 1537, 1636, 1653, 2914, 2939, 2992, 3008, 3012, 3019, 3027, 3035, 3040, 3056, 3060, 3060, 3072, 3082, 3086, 3091, 3106, 3182, 3189, 3204, 3211, 3220, 3514
Zero-point energy: 230.7 kcal/mol
Entropy at 298.15 K (vibrations below 60 cm^-1 counted as 60): 518.6 J/(mol K)
Rotational constants (GHz): 1.136, 0.175, 0.172

41
c1ccc(OC[C@H]2CCN[C@@H]3CCCC[C@H]23)cc1 C16H23NO
C 5.82 -0.03 1.31
C 5.72 0.25 -0.05
C 4.48 0.45 -0.63
C 3.32 0.37 0.15
O 2.15 0.58 -0.51
C 0.95 0.43 0.22
C -0.21 0.67 -0.73
C -0.22 -0.33 -1.89
C -0.69 -1.71 -1.45
N -2.01 -1.59 -0.84
C -1.96 -0.79 0.39
C -3.32 -0.82 1.09
C -4.40 -0.11 0.29
C -3.98 1.33 -0.01
C -2.65 1.35 -0.76
C -1.55 0.64 0.03
C 3.41 0.08 1.51
C 4.67 -0.11 2.08
H 6.79 -0.18 1.77
H 6.61 0.32 -0.66
H 4.38 0.68 -1.68
H 0.91 -0.57 0.66
H 0.91 1.16 1.03
H -0.07 1.67 -1.14
H -0.89 0.02 -2.67
H 0.78 -0.40 -2.32
H -0.76 -2.37 -2.31
H 0.05 -2.15 -0.76
H -2.37 -2.51 -0.61
H -1.21 -1.20 1.08
H -3.21 -0.34 2.06
H -3.60 -1.86 1.28
H -5.34 -0.12 0.85
H -4.57 -0.64 -0.65
H -3.89 1.88 0.93
H -4.75 1.83 -0.60
H -2.78 0.86 -1.72
H -2.34 2.38 -0.95
H -1.42 1.18 0.97
H 2.53 0.02 2.12
H 4.74 -0.33 3.13

c1ccc(OC[C@H]2CCN[C@@H]3CCCC[C@@H]23)cc1, C16H23NO

Vibrational wavenumbers, cm⁻¹: 25, 39, 49, 98, 119, 153, 176, 199, 238, 248, 258, 296, 329, 353, 404, 420, 429, 464, 473, 491, 517, 542, 573, 590, 622, 630, 703, 765, 775, 797, 827, 832, 840, 857, 878, 898, 917, 923, 932, 965, 977, 991, 996, 1013, 1019, 1042, 1058, 1059, 1083, 1087, 1093, 1105, 1115, 1123, 1164, 1170, 1171, 1183, 1187, 1194, 1222, 1245, 1257, 1272, 1275, 1281, 1287, 1318, 1322, 1332, 1341, 1352, 1357, 1359, 1374, 1384, 1386, 1388, 1399, 1412, 1418, 1430, 1477, 1491, 1491, 1494, 1496, 1504, 1508, 1521, 1526, 1537, 1636, 1652, 2895, 2981, 3000, 3006, 3018, 3020, 3024, 3026, 3033, 3040, 3052, 3057, 3066, 3074, 3080, 3082, 3092, 3183, 3190, 3203, 3211, 3221, 3526
Zero-point energy: 230.6 kcal/mol
Entropy at 298.15 K (vibrations below 60 cm^-1 counted as 60): 521.0 J/(mol K)
Rotational constants (GHz): 0.835, 0.211, 0.182

41
c1ccc(OC[C@H]2CCN[C@@H]3CCCC[C@@H]23)cc1 C16H23NO
C -0.29 -4.62 3.23
C 0.70 -4.44 2.27
C 0.94 -3.19 1.71
C 0.17 -2.10 2.12
O 0.31 -0.84 1.64
C 1.27 -0.64 0.60
C 1.16 0.80 0.15
C 2.28 1.14 -0.83
C 2.30 2.65 -1.12
N 0.94 3.20 -1.07
C -0.03 2.24 -1.54
C -1.37 2.86 -1.89
C -2.31 1.78 -2.42
C -2.42 0.59 -1.47
C -1.06 0.04 -1.05
C -0.22 1.17 -0.46
C -0.82 -2.27 3.09
C -1.04 -3.52 3.64
H -0.47 -5.60 3.66
H 1.30 -5.29 1.95
H 1.72 -3.08 0.97
H 1.07 -1.32 -0.23
H 2.27 -0.84 0.98
H 1.30 1.42 1.04
H 3.25 0.84 -0.43
H 2.13 0.58 -1.76
H 2.91 3.15 -0.37
H 2.78 2.81 -2.10
H 0.90 4.05 -1.61
H 0.33 1.74 -2.46
H -1.79 3.32 -0.99
H -1.24 3.65 -2.63
H -1.92 1.42 -3.38
H -3.30 2.19 -2.62
H -3.02 -0.20 -1.92
H -2.95 0.91 -0.56
H -0.55 -0.40 -1.92
H -1.20 -0.76 -0.32
H -0.81 1.63 0.34
H -1.40 -1.41 3.39
H -1.82 -3.64 4.38